Calculated bond strengths (isolated molecules, 298.15 K, from a machine-learned potential, ±1.8 kJ/mol):

CC#CCC(CN)=NC:

bond: radicals formed; bond dissociation enthalpy (kJ/mol)
C-C: [CH3] (methyl radical) + [C]#CCC(CN)=NC; 527
C-C: [C]#CC + [CH2]C(CN)=NC; 477
C-C: [CH2]C#CC + CN=[C]CN; 312
C-C: CC#CC[C]=NC + [CH2]N; 341
C-N: [CH2]C(CC#CC)=NC + [NH2] (amino radical); 317
C-N: CC#CCC(=[N])CN + [CH3] (methyl radical); 304
C-H: [CH2]C#CCC(CN)=NC + [H] (hydrogen atom); 381
C-H: CC#C[CH]C(CN)=NC + [H] (hydrogen atom); 344
C-H: CC#CCC([CH]N)=NC + [H] (hydrogen atom); 322
N-H: CC#CCC(C[NH])=NC + [H] (hydrogen atom); 422
C-H: [CH2]N=C(CN)CC#CC + [H] (hydrogen atom); 369

CC#CCC=NC:

C-C: [CH3] (methyl radical) + [C]#CCC=NC; 526
C-C: [C]#CC + [CH2]C=NC; 470
C-C: [CH2]C#CC + [CH]=NC; 325
C-N: CC#CCC=[N] + [CH3] (methyl radical); 313
C-H: [CH2]C#CCC=NC + [H] (hydrogen atom); 381
C-H: CC#C[CH]C=NC + [H] (hydrogen atom); 334
C-H: CC#CC[C]=NC + [H] (hydrogen atom); 411
C-H: [CH2]N=CCC#CC + [H] (hydrogen atom); 374

CCC(C)=NC:

C-C: [CH3] (methyl radical) + [CH2]C(C)=NC; 331
C-C: [CH2]C (ethyl radical) + C[C]=NC; 360
C-C: CC[C]=NC + [CH3] (methyl radical); 364
C-N: CCC(C)=[N] + [CH3] (methyl radical); 301
C-H: [CH2]CC(C)=NC + [H] (hydrogen atom); 425
C-H: C[CH]C(C)=NC + [H] (hydrogen atom); 367
C-H: [CH2]C(CC)=NC + [H] (hydrogen atom); 386
C-H: [CH2]N=C(C)CC + [H] (hydrogen atom); 368

CCC(CCl)=NC:

C-C: [CH3] (methyl radical) + [CH2]C(CCl)=NC; 332
C-C: [CH2]C (ethyl radical) + CN=[C]CCl; 361
C-C: CC[C]=NC + [CH2]Cl; 350
C-Cl: [CH2]C(CC)=NC + [Cl] (chlorine atom); 307
C-N: CCC(=[N])CCl + [CH3] (methyl radical); 305
C-H: [CH2]CC(CCl)=NC + [H] (hydrogen atom); 425
C-H: C[CH]C(CCl)=NC + [H] (hydrogen atom); 369
C-H: CCC([CH]Cl)=NC + [H] (hydrogen atom); 368
C-H: [CH2]N=C(CC)CCl + [H] (hydrogen atom); 365

CCCC(C)=NC:

C-C: [CH3] (methyl radical) + [CH2]CC(C)=NC; 375
C-C: [CH2]C (ethyl radical) + [CH2]C(C)=NC; 327
C-C: [CH2]CC + C[C]=NC; 361
C-C: CCC[C]=NC + [CH3] (methyl radical); 365
C-N: CCCC(C)=[N] + [CH3] (methyl radical); 301
C-H: [CH2]CCC(C)=NC + [H] (hydrogen atom); 423
C-H: C[CH]CC(C)=NC + [H] (hydrogen atom); 414
C-H: CC[CH]C(C)=NC + [H] (hydrogen atom); 370
C-H: [CH2]C(CCC)=NC + [H] (hydrogen atom); 386
C-H: [CH2]N=C(C)CCC + [H] (hydrogen atom); 367

CCCC(O)=NC:

C-C: [CH3] (methyl radical) + [CH2]CC(O)=NC; 378
C-C: [CH2]C (ethyl radical) + [CH2]C(O)=NC; 340
C-C: [CH2]CC + CN=[C]O; 394
C-O: CCC[C]=NC + [OH] (hydroxyl radical); 439
C-N: CCCC(=[N])O + [CH3] (methyl radical); 331
C-H: [CH2]CCC(O)=NC + [H] (hydrogen atom); 426
C-H: C[CH]CC(O)=NC + [H] (hydrogen atom); 415
C-H: CC[CH]C(O)=NC + [H] (hydrogen atom); 381
O-H: CCCC([O])=NC + [H] (hydrogen atom); 393
C-H: [CH2]N=C(O)CCC + [H] (hydrogen atom); 373

CCCC=NC:

C-C: [CH3] (methyl radical) + [CH2]CC=NC; 376
C-C: [CH2]C (ethyl radical) + [CH2]C=NC; 324
C-C: [CH2]CC + [CH]=NC; 375
C-N: CCCC=[N] + [CH3] (methyl radical); 309
C-H: [CH2]CCC=NC + [H] (hydrogen atom); 424
C-H: C[CH]CC=NC + [H] (hydrogen atom); 413
C-H: CC[CH]C=NC + [H] (hydrogen atom); 366
C-H: CCC[C]=NC + [H] (hydrogen atom); 404
C-H: [CH2]N=CCCC + [H] (hydrogen atom); 373

CN=C(Br)CC1CC1:

C-N: [CH3] (methyl radical) + [N]=C(Br)CC1CC1; 326
C-Br: CN=[C]CC1CC1 + [Br] (bromine atom); 308
C-C: CN=[C]Br + [CH2]C1CC1; 373
C-C: [CH2]C(Br)=NC + [CH]1CC1; 379
C-H: [CH2]N=C(Br)CC1CC1 + [H] (hydrogen atom); 375
C-H: CN=C(Br)[CH]C1CC1 + [H] (hydrogen atom); 369
C-H: CN=C(Br)C[C]1CC1 + [H] (hydrogen atom); 449
C-H: CN=C(Br)CC1[CH]C1 + [H] (hydrogen atom); 456